Bond strengths (computed, isolated molecules, 298.15 K, some bonds left out, machine-learned potential, ±0.02 eV)

**CP(C)c1nc[nH]c1N**

bond	radicals formed	bond dissociation enthalpy (eV)
C-P	[CH3] + C[P]c1nc[nH]c1N	3.074
C-P	C[P]C + Nc1[c]nc[nH]1	4.093
C-N	CP(C)c1[c][nH]cn1 + [NH2]	4.810
C-H	[CH2]P(C)c1nc[nH]c1N + [H]	4.281
C-H	CP(C)c1n[c][nH]c1N + [H]	4.991
N-H	CP(C)C1=C(N)[N]C=N1 + [H]	3.471
N-H	CP(C)c1nc[nH]c1[NH] + [H]	3.528

**CN(C)c1cc(C(=O)O)n[nH]1**

bond	radicals formed	bond dissociation enthalpy (eV)
C-N	[CH3] + C[N]c1cc(C(=O)O)n[nH]1	2.922
C-N	C[N]C + O=C(O)c1c[c][nH]n1	4.475
C-C	CN(C)c1c[c]n[nH]1 + O=[C]O	4.813
C-O	CN(C)c1cc([C]=O)n[nH]1 + [OH]	4.767
C-H	[CH2]N(C)c1cc(C(=O)O)n[nH]1 + [H]	4.031
C-H	CN(C)c1[c]c(C(=O)O)n[nH]1 + [H]	5.305
O-H	CN(C)c1cc(C([O])=O)n[nH]1 + [H]	4.806
N-H	CN(C)C1=CC(C(=O)O)=N[N]1 + [H]	3.745

**CC(=O)Nc1cccc(CCBr)c1**

bond	radicals formed	bond dissociation enthalpy (eV)
C-C	[CH3] + O=[C]Nc1cccc(CCBr)c1	3.818
C-N	C[C]=O + [NH]c1cccc(CCBr)c1	3.616
C-N	CC([NH])=O + BrCCc1c[c]ccc1	4.766
C-C	CC(=O)Nc1c[c]ccc1 + [CH2]CBr	4.385
C-C	[CH2]c1cccc(NC(C)=O)c1 + [CH2]Br	3.396
C-Br	[CH2]Cc1cccc(NC(C)=O)c1 + [Br]	3.119
C-H	[CH2]C(=O)Nc1cccc(CCBr)c1 + [H]	4.247
N-H	CC(=O)[N]c1cccc(CCBr)c1 + [H]	4.190
C-H	CC(=O)Nc1[c]ccc(CCBr)c1 + [H]	4.912
C-H	CC(=O)Nc1c[c]cc(CCBr)c1 + [H]	4.894
C-H	CC(=O)Nc1cc[c]c(CCBr)c1 + [H]	4.923
C-H	CC(=O)Nc1cccc([CH]CBr)c1 + [H]	3.772
C-H	CC(=O)Nc1cccc(C[CH]Br)c1 + [H]	4.310
C-H	CC(=O)Nc1[c]c(CCBr)ccc1 + [H]	4.891

**C=C(C)CC(Cl)c1ccc(N)cc1**

bond	radicals formed	bond dissociation enthalpy (eV)
C-C	C=[C]CC(Cl)c1ccc(N)cc1 + [CH3]	4.327
C-C	C=[C]C + [CH2]C(Cl)c1ccc(N)cc1	4.272
C-C	[CH2]C(=C)C + Nc1ccc([CH]Cl)cc1	2.745
C-Cl	C=C(C)C[CH]c1ccc(N)cc1 + [Cl]	3.139
C-C	C=C(C)C[CH]Cl + Nc1cc[c]cc1	4.411
C-N	C=C(C)CC(Cl)c1cc[c]cc1 + [NH2]	4.542
C-H	[CH]=C(C)CC(Cl)c1ccc(N)cc1 + [H]	4.872
C-H	[CH2]C(=C)CC(Cl)c1ccc(N)cc1 + [H]	3.826
C-H	C=C(C)[CH]C(Cl)c1ccc(N)cc1 + [H]	3.763
C-H	C=C(C)C[C](Cl)c1ccc(N)cc1 + [H]	3.710
C-H	C=C(C)CC(Cl)c1[c]cc(N)cc1 + [H]	4.891
C-H	C=C(C)CC(Cl)c1c[c]c(N)cc1 + [H]	4.923
N-H	C=C(C)CC(Cl)c1ccc([NH])cc1 + [H]	3.946

**NC(=O)c1cocn1**

bond	radicals formed	bond dissociation enthalpy (eV)
C-N	[NH2] + O=[C]c1cocn1	4.493
C-C	N[C]=O + [c]1cocn1	4.780
N-H	[NH]C(=O)c1cocn1 + [H]	5.032
C-H	NC(=O)c1[c]ocn1 + [H]	5.338
C-H	NC(=O)c1co[c]n1 + [H]	5.179

**CC(C)(C)CS(N)(=O)=O**

bond	radicals formed	bond dissociation enthalpy (eV)
C-C	[CH3] + C[C](C)CS(N)(=O)=O	3.638
C-C	C[C](C)C + [CH2]S(N)(=O)=O	3.833
C-S	[CH2]C(C)(C)C + N[S](=O)=O	3.223
N-S	CC(C)(C)C[S](=O)=O + [NH2]	3.327
C-H	[CH2]C(C)(C)CS(N)(=O)=O + [H]	4.453
C-H	CC(C)(C)[CH]S(N)(=O)=O + [H]	4.329
N-H	CC(C)(C)CS([NH])(=O)=O + [H]	4.590

**c1cnc(OCc2ccnnn2)nc1**

bond	radicals formed	bond dissociation enthalpy (eV)
C-O	[c]1ncccn1 + [O]Cc1ccnnn1	4.665
C-O	[O]c1ncccn1 + [CH2]c1ccnnn1	3.111
C-C	[CH2]Oc1ncccn1 + [c]1ccnnn1	4.290
C-H	[c]1cnc(OCc2ccnnn2)nc1 + [H]	5.037
C-H	[c]1ccnc(OCc2ccnnn2)n1 + [H]	4.642
C-H	[CH](Oc1ncccn1)c1ccnnn1 + [H]	3.737
C-H	[c]1cnnnc1COc1ncccn1 + [H]	4.877
C-H	[c]1cc(COc2ncccn2)nnn1 + [H]	4.668

**ClC1CCN(Cl)CC1**

bond	radicals formed	bond dissociation enthalpy (eV)
C-Cl	[Cl] + ClN1CC[CH]CC1	3.707
Cl-N	ClC1CC[N]CC1 + [Cl]	2.561
C-H	Cl[C]1CCN(Cl)CC1 + [H]	4.198
C-H	ClC1[CH]CN(Cl)CC1 + [H]	4.318